Calculated conformers (isolated molecules, atoms numbered as in the SMILES, hydrogens last, ±0.4 kJ/mol)

C=C/C=C/[C@@H](C=O)C(=O)OC

conformer: shape | energy above the lowest (kJ/mol)
1: C1-C2-C3-C4 -180°; C3-C4-C5-C6 99°; C4-C5-C6-O7 120°; C4-C5-C8-O9 -25°; C5-C8-O10-C11 175° | 0.0
2: C1-C2-C3-C4 -180°; C3-C4-C5-C6 110°; C4-C5-C6-O7 -115°; C4-C5-C8-O9 -59°; C5-C8-O10-C11 180° | 0.6
3: C1-C2-C3-C4 180°; C3-C4-C5-C6 -97°; C4-C5-C6-O7 -102°; C4-C5-C8-O9 -76°; C5-C8-O10-C11 -179° | 1.3
4: C1-C2-C3-C4 -180°; C3-C4-C5-C6 109°; C4-C5-C6-O7 121°; C4-C5-C8-O9 141°; C5-C8-O10-C11 -176° | 2.3
5: C1-C2-C3-C4 -179°; C3-C4-C5-C6 134°; C4-C5-C6-O7 -6°; C4-C5-C8-O9 114°; C5-C8-O10-C11 178° | 4.8

C=C/C=C/[C@@H](C=O)CC=C

1: C1-C2-C3-C4 -178°; C3-C4-C5-C6 112°; C4-C5-C6-O7 117°; C4-C5-C8-C9 65°; C5-C8-C9-C10 119° | 0.0
2: C1-C2-C3-C4 -179°; C3-C4-C5-C6 107°; C4-C5-C6-O7 119°; C4-C5-C8-C9 65°; C5-C8-C9-C10 -121° | 0.9
3: C1-C2-C3-C4 179°; C3-C4-C5-C6 -114°; C4-C5-C6-O7 -98°; C4-C5-C8-C9 177°; C5-C8-C9-C10 118° | 3.2
4: C1-C2-C3-C4 179°; C3-C4-C5-C6 -34°; C4-C5-C6-O7 121°; C4-C5-C8-C9 59°; C5-C8-C9-C10 115° | 4.1

C=C/C=C\[C@@H](C=O)CC=C

1: C1-C2-C3-C4 -180°; C3-C4-C5-C6 100°; C4-C5-C6-O7 111°; C4-C5-C8-C9 173°; C5-C8-C9-C10 -114° | 0.0
2: C1-C2-C3-C4 -179°; C3-C4-C5-C6 115°; C4-C5-C6-O7 116°; C4-C5-C8-C9 66°; C5-C8-C9-C10 119° | 0.2
3: C1-C2-C3-C4 180°; C3-C4-C5-C6 91°; C4-C5-C6-O7 121°; C4-C5-C8-C9 70°; C5-C8-C9-C10 2° | 1.3
4: C1-C2-C3-C4 179°; C3-C4-C5-C6 78°; C4-C5-C6-O7 -114°; C4-C5-C8-C9 176°; C5-C8-C9-C10 -120° | 3.8
5: C1-C2-C3-C4 -179°; C3-C4-C5-C6 -54°; C4-C5-C6-O7 131°; C4-C5-C8-C9 59°; C5-C8-C9-C10 116° | 4.8

C=C/C=C/[C@@H](C=O)c1ccc(N)cc1

1: C1-C2-C3-C4 -180°; C3-C4-C5-C6 19°; C4-C5-C6-O7 -118°; C4-C5-C8-C9 144°; C10-C11-N12-H24 27° | 0.0
2: C1-C2-C3-C4 -179°; C3-C4-C5-C6 126°; C4-C5-C6-O7 11°; C4-C5-C8-C9 107°; C10-C11-N12-H24 -27° | 0.0
3: C1-C2-C3-C4 179°; C3-C4-C5-C6 -128°; C4-C5-C6-O7 -98°; C4-C5-C8-C9 119°; C10-C11-N12-H24 26° | 1.4
4: C1-C2-C3-C4 -179°; C3-C4-C5-C6 113°; C4-C5-C6-O7 -119°; C4-C5-C8-C9 130°; C10-C11-N12-H24 -156° | 3.1